## Conformers, calculated (gas phase, atoms numbered as in the SMILES, hydrogens last, from a machine-learned potential, ±0.1 kcal/mol)

### COc1ccc(COC(=N)CC(=O)O)cc1

conformer	shape	ΔE (kcal/mol)
1	C1-O2-C3-C4 0°; C5-C6-C7-O8 -135°; C6-C7-O8-C9 71°; C7-O8-C9-N10 -3°; O8-C9-C11-C12 173°; hydrogen bond O14-H···N10 1.72 Å	0.00
2	C1-O2-C3-C4 -179°; C5-C6-C7-O8 48°; C6-C7-O8-C9 71°; C7-O8-C9-N10 -2°; O8-C9-C11-C12 -172°; hydrogen bond O14-H···N10 1.72 Å	0.02
3	C1-O2-C3-C4 0°; C5-C6-C7-O8 -42°; C6-C7-O8-C9 -71°; C7-O8-C9-N10 3°; O8-C9-C11-C12 -172°; hydrogen bond O14-H···N10 1.72 Å	0.04
4	C1-O2-C3-C4 178°; C5-C6-C7-O8 -137°; C6-C7-O8-C9 71°; C7-O8-C9-N10 0°; O8-C9-C11-C12 -174°; hydrogen bond O14-H···N10 1.72 Å	0.08
5	C1-O2-C3-C4 0°; C5-C6-C7-O8 -89°; C6-C7-O8-C9 -180°; C7-O8-C9-N10 0°; O8-C9-C11-C12 180°; hydrogen bond N10-H···O13 2.06 Å	0.23

### COc1ccc(COC(=N)CC(C)C)cc1

conformer	shape	ΔE (kcal/mol)
1	C1-O2-C3-C4 180°; C5-C6-C7-O8 -98°; C6-C7-O8-C9 -175°; C7-O8-C9-N10 -1°; O8-C9-C11-C12 -55°	0.00
2	C1-O2-C3-C4 1°; C5-C6-C7-O8 -79°; C6-C7-O8-C9 -178°; C7-O8-C9-N10 1°; O8-C9-C11-C12 -58°	0.02
3	C1-O2-C3-C4 179°; C5-C6-C7-O8 -79°; C6-C7-O8-C9 -85°; C7-O8-C9-N10 -7°; O8-C9-C11-C12 -93°	0.03
4	C1-O2-C3-C4 180°; C5-C6-C7-O8 -88°; C6-C7-O8-C9 176°; C7-O8-C9-N10 -1°; O8-C9-C11-C12 -70°	0.12
5	C1-O2-C3-C4 180°; C5-C6-C7-O8 97°; C6-C7-O8-C9 -84°; C7-O8-C9-N10 -8°; O8-C9-C11-C12 -90°	0.14

### COc1ccc(COC(=N)CC2CCC2)cc1

conformer	shape	ΔE (kcal/mol)
1	C1-O2-C3-C4 -179°; C5-C6-C7-O8 -71°; C6-C7-O8-C9 -78°; C7-O8-C9-N10 -15°; O8-C9-C11-C12 -68°	0.00
2	C1-O2-C3-C4 0°; C5-C6-C7-O8 -76°; C6-C7-O8-C9 -83°; C7-O8-C9-N10 -7°; O8-C9-C11-C12 -83°	0.61
3	C1-O2-C3-C4 0°; C5-C6-C7-O8 -84°; C6-C7-O8-C9 180°; C7-O8-C9-N10 2°; O8-C9-C11-C12 79°	1.31
4	C1-O2-C3-C4 -180°; C5-C6-C7-O8 64°; C6-C7-O8-C9 -173°; C7-O8-C9-N10 -3°; O8-C9-C11-C12 -61°	1.81